# Conformers, calculated (isolated molecules, atoms numbered as in the SMILES, hydrogens last, ±0.004 eV)

## C=Cc1cccc(C(=O)O)n1

conformer	shape	ΔE (eV)
1	C1-C2-C3-C4 -180°; C6-C7-C8-O9 1°; C7-C8-O10-H18 0°; hydrogen bond O10-H···N11 1.97 Å	0.000
2	C1-C2-C3-C4 0°; C6-C7-C8-O9 0°; C7-C8-O10-H18 0°; hydrogen bond O10-H···N11 1.98 Å	0.019
3	C1-C2-C3-C4 -180°; C6-C7-C8-O9 1°; C7-C8-O10-H18 -180°	0.145
4	C1-C2-C3-C4 1°; C6-C7-C8-O9 -1°; C7-C8-O10-H18 -180°	0.178
5	C1-C2-C3-C4 -180°; C6-C7-C8-O9 180°; C7-C8-O10-H18 180°	0.197

## Cc1ccc(COO)cc1

conformer	shape	ΔE (eV)
1	C4-C5-C6-O7 -67°; C5-C6-O7-O8 -68°; C6-O7-O8-H18 92°	0.000
2	C4-C5-C6-O7 -91°; C5-C6-O7-O8 177°; C6-O7-O8-H18 118°	0.046
3	C4-C5-C6-O7 -134°; C5-C6-O7-O8 65°; C6-O7-O8-H18 122°	0.056